Reaction energies, computed (isolated molecules, 298.15 K, ±3 kJ/mol):

| reaction | type | ΔH (kJ/mol) | ΔG (kJ/mol) | log10 K |
| --- | --- | --- | --- | --- |
| OCC(=S)CC1CCC1 + methane (C) → CC(=S)CO + methylcyclobutane (CC1CCC1) | exchange of groups with methane | 30.0 | 17.7 | -3.1 |
| OCC(=S)CC1CCC1 → O=CC(=S)CC1CCC1 + hydrogen ([H][H]) | loss of hydrogen from the alcohol | 85.8 | 48.4 | -8.5 |
| OCC(=S)CC1CCC1 + hydrogen ([H][H]) → CCCCCC(=S)CO | opening of the four-membered ring with hydrogen | -141.0 | -112.3 | 19.7 |
| OCC(=S)CC1CCC1 + hydrogen ([H][H]) → CCC(C)CC(=S)CO | opening of the four-membered ring with hydrogen | -147.0 | -115.5 | 20.2 |
| OCC(=S)CC1CCC1 + chlorine (ClCl) → OCC(=S)CC1CC(Cl)C1 + hydrogen chloride (Cl) | chlorination of a saturated carbon | -132.4 | -129.5 | 22.7 |
| OCC(=S)CC1CCC1 + methane (C) → ethanol (CCO) + S=CCC1CCC1 | exchange of groups with methane | 42.5 | 31.5 | -5.5 |
| OCC(=S)CC1CCC1 + chlorine (ClCl) → OC(Cl)C(=S)CC1CCC1 + hydrogen chloride (Cl) | chlorination of a saturated carbon | -132.4 | -129.0 | 22.6 |
| O=C(O)CC#CCBr + methanol (CO) → COC(=O)CC#CCBr + water (O) | esterification with methanol | -21.2 | -15.6 | 2.7 |
| O=C(O)CC#CCBr + methane (C) → CCC#CCBr + formic acid (O=CO) | exchange of groups with methane | 27.0 | 18.2 | -3.2 |
| O=C(O)CC#CCBr + chlorine (ClCl) → O=C(O)C(Cl)C#CCBr + hydrogen chloride (Cl) | chlorination of a saturated carbon | -90.0 | -87.8 | 15.4 |
| O=C(O)CC#CCBr + hydrogen ([H][H]) → O=C(O)CC=CCBr | hydrogenation of the C#C bond to C=C | -183.2 | -144.6 | 25.3 |
| O=C(O)CC#CCBr + hydrogen chloride (Cl) → O=C(O)CC#CCCl + hydrogen bromide (Br) | exchange of bromine for chlorine | 11.7 | 11.2 | -2.0 |
| O=C(O)CC#CCBr + methane (C) → C#CCBr + propionic acid (CCC(=O)O) | exchange of groups with methane | 14.5 | 7.3 | -1.3 |
| O=C(O)CC#CCBr + ammonia (N) → NCC#CCC(=O)O + hydrogen bromide (Br) | exchange of bromine for amino | 12.7 | 14.0 | -2.5 |
| O=C(O)CC#CCBr + chlorine (ClCl) → O=C(O)CC#CC(Cl)Br + hydrogen chloride (Cl) | chlorination of a saturated carbon | -96.5 | -93.9 | 16.5 |
| NC1COO1 + chlorine (ClCl) → NC1(Cl)COO1 + hydrogen chloride (Cl) | chlorination of a saturated carbon | -129.6 | -127.0 | 22.2 |
| NC1COO1 + chlorine (ClCl) → NC1OOC1Cl + hydrogen chloride (Cl) | chlorination of a saturated carbon | -135.8 | -132.8 | 23.3 |
| Nc1cccc(Cl)c1 + nitric acid (O[N+](=O)[O-]) → Nc1cccc(Cl)c1[N+](=O)[O-] + water (O) | nitration of the aromatic ring with nitric acid | -103.1 | -95.9 | 16.8 |
| Nc1cccc(Cl)c1 + chlorine (ClCl) → Nc1cc(Cl)cc(Cl)c1 + hydrogen chloride (Cl) | chlorination of the aromatic ring | -121.3 | -119.3 | 20.9 |
| Nc1cccc(Cl)c1 + chlorine (ClCl) → Nc1cccc(Cl)c1Cl + hydrogen chloride (Cl) | chlorination of the aromatic ring | -118.3 | -115.1 | 20.2 |
| Nc1cccc(Cl)c1 + nitric acid (O[N+](=O)[O-]) → Nc1cc(Cl)ccc1[N+](=O)[O-] + water (O) | nitration of the aromatic ring with nitric acid | -132.5 | -126.8 | 22.2 |
| C1CCc2onnc2C1 + chlorine (ClCl) → ClC1CCCc2nnoc21 + hydrogen chloride (Cl) | chlorination of a saturated carbon | -115.9 | -113.5 | 19.9 |
| C1CCc2onnc2C1 + chlorine (ClCl) → ClC1CCc2onnc2C1 + hydrogen chloride (Cl) | chlorination of a saturated carbon | -127.5 | -124.7 | 21.8 |
| CCOC(=O)C(N)C=O + hydrogen cyanide (C#N) → CCOC(=O)C(N)C(O)C#N | addition of hydrogen cyanide to the carbonyl group | -69.2 | -21.6 | 3.8 |
| CCOC(=O)C(N)C=O + chlorine (ClCl) → NC(C=O)C(=O)OCCCl + hydrogen chloride (Cl) | chlorination of a saturated carbon | -112.2 | -107.9 | 18.9 |
| CCOC(=O)C(N)C=O + hydroxylamine (NO) → CCOC(=O)C(N)C=NO + water (O) | oxime formation | -49.4 | -42.8 | 7.5 |
| CCOC(=O)C(N)C=O + water (O) → CCOC(=O)C(N)C(O)O | hydration of the carbonyl group | -46.5 | 3.7 | -0.7 |
| CCOC(=O)C(N)C=O + hydrogen ([H][H]) → CCOC(=O)C(N)CO | hydrogenation of the C=O bond | -85.4 | -47.4 | 8.3 |
| CCOC(=O)C(N)C=O + methane (C) → CC(N)C=O + CCOC=O | exchange of groups with methane | 31.0 | 21.0 | -3.7 |
| CCOC(=O)C(N)C=O + methanol (CO) → CCOC(=O)C(N)C(O)OC | addition of methanol to the carbonyl group | -69.0 | -12.7 | 2.2 |
| CCOC(=O)C(N)C=O + water (O) → ethanol (CCO) + NC(C=O)C(=O)O | hydrolysis of the C(=O)-O bond | 14.0 | 11.1 | -2.0 |
| C=CCC=NC[N+](=O)[O-] + chlorine (ClCl) → C=CCC=NC(Cl)[N+](=O)[O-] + hydrogen chloride (Cl) | chlorination of a saturated carbon | -113.0 | -111.3 | 19.5 |
| C=CCC=NC[N+](=O)[O-] + hydrogen ([H][H]) → C=CCCNC[N+](=O)[O-] | hydrogenation of the C=N bond | -115.7 | -77.9 | 13.6 |
| C=CCC=NC[N+](=O)[O-] + water (O) → CC(O)CC=NC[N+](=O)[O-] | addition of water to the C=C bond | -58.2 | -8.7 | 1.5 |
| C=CCC=NC[N+](=O)[O-] + hydrogen bromide (Br) → O=[N+]([O-])CN=CCCCBr | addition of hydrogen bromide to the C=C bond | -76.3 | -29.5 | 5.2 |
| C=CCC=NC[N+](=O)[O-] + 1,3-butadiene (C=CC=C) → O=[N+]([O-])CN=CCC1CC=CCC1 | Diels-Alder reaction with 1,3-butadiene | -170.9 | -108.3 | 19.0 |
| C=CCC=NC[N+](=O)[O-] + bromine (BrBr) → O=[N+]([O-])CN=CCC(Br)CBr | addition of bromine to the C=C bond | -123.9 | -73.8 | 12.9 |
| C=CCC=NC[N+](=O)[O-] + water (O) → O=[N+]([O-])CN=CCCCO | addition of water to the C=C bond | -47.4 | 3.2 | -0.6 |
| C=CCC=NC[N+](=O)[O-] + 3 hydrogen ([H][H]) → C=CCC=NCN + 2 water (O) | reduction of the nitro group with hydrogen | -450.8 | -437.7 | 76.7 |
| OCc1c[nH]cn1 + chlorine (ClCl) → OC(Cl)c1c[nH]cn1 + hydrogen chloride (Cl) | chlorination of a saturated carbon | -140.8 | -137.0 | 24.0 |
| OCc1c[nH]cn1 → O=Cc1c[nH]cn1 + hydrogen ([H][H]) | loss of hydrogen from the alcohol | 61.8 | 27.3 | -4.8 |
| OCc1c[nH]cn1 + nitric acid (O[N+](=O)[O-]) → O=[N+]([O-])c1[nH]cnc1CO + water (O) | nitration of the aromatic ring with nitric acid | -118.8 | -110.0 | 19.3 |
| OCc1c[nH]cn1 + chlorine (ClCl) → OCc1c[nH]c(Cl)n1 + hydrogen chloride (Cl) | chlorination of the aromatic ring | -114.0 | -112.2 | 19.7 |
| OCc1c[nH]cn1 + nitric acid (O[N+](=O)[O-]) → O=[N+]([O-])c1nc(CO)c[nH]1 + water (O) | nitration of the aromatic ring with nitric acid | -109.0 | -103.1 | 18.1 |
| OCc1c[nH]cn1 + methane (C) → methanol (CO) + Cc1c[nH]cn1 | exchange of groups with methane | 22.6 | 14.2 | -2.5 |
| C=CCC(C)P(C)(C)=O + hydrogen chloride (Cl) → CC(CCCCl)P(C)(C)=O | addition of hydrogen chloride to the C=C bond | -60.6 | -13.4 | 2.4 |
| C=CCC(C)P(C)(C)=O + hydrogen bromide (Br) → CC(CCCBr)P(C)(C)=O | addition of hydrogen bromide to the C=C bond | -75.7 | -25.9 | 4.5 |
| C=CCC(C)P(C)(C)=O + water (O) → CC(O)CC(C)P(C)(C)=O | addition of water to the C=C bond | -70.3 | -17.1 | 3.0 |
| C=CCC(C)P(C)(C)=O + hydrogen chloride (Cl) → CC(Cl)CC(C)P(C)(C)=O | addition of hydrogen chloride to the C=C bond | -76.2 | -26.9 | 4.7 |
| C=CCC(C)P(C)(C)=O + hydrogen ([H][H]) → CCCC(C)P(C)(C)=O | hydrogenation of the C=C bond | -123.2 | -87.5 | 15.3 |
| C=CCC(C)P(C)(C)=O + chlorine (ClCl) → C=CCC(CCl)P(C)(C)=O + hydrogen chloride (Cl) | chlorination of a saturated carbon | -118.7 | -114.5 | 20.1 |
| C=CCC(C)P(C)(C)=O + chlorine (ClCl) → C=CCC(C)P(C)(=O)CCl + hydrogen chloride (Cl) | chlorination of a saturated carbon | -105.8 | -102.8 | 18.0 |
| C=CCC(C)P(C)(C)=O + hydrogen bromide (Br) → CC(Br)CC(C)P(C)(C)=O | addition of hydrogen bromide to the C=C bond | -86.0 | -37.2 | 6.5 |
| COc1nc(N)c[nH]1 + chlorine (ClCl) → Nc1c[nH]c(OCCl)n1 + hydrogen chloride (Cl) | chlorination of a saturated carbon | -122.3 | -119.7 | 21.0 |
| COc1nc(N)c[nH]1 + chlorine (ClCl) → COc1nc(N)c(Cl)[nH]1 + hydrogen chloride (Cl) | chlorination of the aromatic ring | -111.6 | -110.6 | 19.4 |
| COc1nc(N)c[nH]1 + nitric acid (O[N+](=O)[O-]) → COc1nc(N)c([N+](=O)[O-])[nH]1 + water (O) | nitration of the aromatic ring with nitric acid | -157.9 | -150.1 | 26.3 |
| OCCC1C=CCC1 + hydrogen bromide (Br) → OCCC1CCC(Br)C1 | addition of hydrogen bromide to the C=C bond | -69.0 | -24.4 | 4.3 |
| OCCC1C=CCC1 + hydrogen chloride (Cl) → OCCC1CCCC1Cl | addition of hydrogen chloride to the C=C bond | -65.8 | -22.7 | 4.0 |
| OCCC1C=CCC1 + chlorine (ClCl) → OCC(Cl)C1C=CCC1 + hydrogen chloride (Cl) | chlorination of a saturated carbon | -139.0 | -137.1 | 24.0 |
| OCCC1C=CCC1 + methane (C) → CC1C=CCC1 + ethanol (CCO) | exchange of groups with methane | 9.9 | -0.9 | 0.2 |
| OCCC1C=CCC1 + hydrogen chloride (Cl) → OCCC1CCC(Cl)C1 | addition of hydrogen chloride to the C=C bond | -61.9 | -18.0 | 3.1 |
| OCCC1C=CCC1 + methane (C) → CCC1C=CCC1 + methanol (CO) | exchange of groups with methane | 22.3 | 12.0 | -2.1 |
| OCCC1C=CCC1 + chlorine (ClCl) → OCCC1C=CC(Cl)C1 + hydrogen chloride (Cl) | chlorination of a saturated carbon | -131.2 | -130.8 | 22.9 |
| OCCC1C=CCC1 → C=CC1C=CCC1 + water (O) | loss of water | 33.1 | -15.6 | 2.7 |
| C=CC(CN)N=C=O + 1,3-butadiene (C=CC=C) → NCC(N=C=O)C1CC=CCC1 | Diels-Alder reaction with 1,3-butadiene | -169.0 | -104.9 | 18.4 |
| C=CC(CN)N=C=O + chlorine (ClCl) → C=CC(N=C=O)C(N)Cl + hydrogen chloride (Cl) | chlorination of a saturated carbon | -146.0 | -140.7 | 24.6 |
| C=CC(CN)N=C=O + bromine (BrBr) → NCC(N=C=O)C(Br)CBr | addition of bromine to the C=C bond | -123.0 | -72.6 | 12.7 |
| C=CC(CN)N=C=O + methane (C) → C=CCN=C=O + ethylamine (CCN) | exchange of groups with methane | 31.1 | 22.2 | -3.9 |
| C=CC(CN)N=C=O + methane (C) → C=CC(C)N=C=O + methylamine (CN) | exchange of groups with methane | 21.5 | 15.1 | -2.6 |
| C=CC(CN)N=C=O + hydrogen chloride (Cl) → CC(Cl)C(CN)N=C=O | addition of hydrogen chloride to the C=C bond | -79.0 | -31.0 | 5.4 |
| C=CC(CN)N=C=O + hydrogen bromide (Br) → NCC(CCBr)N=C=O | addition of hydrogen bromide to the C=C bond | -76.9 | -29.6 | 5.2 |
| C=CC(CN)N=C=O + water (O) → CC(O)C(CN)N=C=O | addition of water to the C=C bond | -60.2 | -9.0 | 1.6 |